# Isomers (computed, gas phase, 298.15 K)

## C9H12N6 (±0.7 kcal/mol)

| isomer | ΔH relative to the lowest isomer listed (kcal/mol) |
| --- | --- |
| N[C@H](CCc1ccnnn1)c1ncc[nH]1 | 2.0 |
| CC(C)NNc1ncc2cnncc2n1 | 0.0 |

## C10H11NO3 (±0.2 kcal/mol)

| isomer | ΔH relative to the lowest isomer listed (kcal/mol) |
| --- | --- |
| O=C(Cc1ccccc1)O/N=C\CO | 0.7 |
| O=C(Cc1ccccc1)O/N=C/CO | 0.0 |

## C11H13N (±0.2 kcal/mol)

| isomer | ΔH relative to the lowest isomer listed (kcal/mol) |
| --- | --- |
| c1cc2c(cn1)[C@H]1CCC[C@@H]1C2 | 10.2 |
| c1cc2c(cn1)[C@H]1CCC[C@H]1C2 | 0.0 |

## C6H11NOS (±0.19 kcal/mol)

| isomer | ΔH relative to the lowest isomer listed (kcal/mol) |
| --- | --- |
| CC(=O)/C=C\N(C)CS | 4.3 |
| CC(=O)/C=C/N(C)CS | 0.0 |

## C8H16ClN (±0.5 kcal/mol)

| isomer | ΔH relative to the lowest isomer listed (kcal/mol) |
| --- | --- |
| C=C(C)[C@H](Cl)CCN(C)C | 1.5 |
| CC(C)C1CCN(Cl)CC1 | 0.0 |

## C6H12N2O2 (±0.5 kcal/mol)

| isomer | ΔH relative to the lowest isomer listed (kcal/mol) |
| --- | --- |
| COC(=O)CN1CCNC1 | 40.4 |
| NCOC(=O)[C@H](N)C1CC1 | 40.3 |
| NCCC(=O)C(=O)CCN | 36.1 |
| CCNC(=O)[C@H](N)C(C)=O | 12.8 |
| CCC(=O)NCNC(C)=O | 0.0 |

## C17H20FN3O3 (±0.3 kcal/mol)

| isomer | ΔH relative to the lowest isomer listed (kcal/mol) |
| --- | --- |
| C[C@H](c1nocc1/C(F)=N\O)[C@H]1CCc2ncccc2[C@H](O)CC1 | 7.1 |
| C[C@H](c1nocc1/C(F)=N/O)[C@H]1CCc2ncccc2[C@@H](O)CC1 | 2.2 |
| C[C@H](c1nocc1/C(F)=N/O)[C@@H]1CCc2ncccc2[C@H](O)CC1 | 1.4 |
| C[C@H](c1nocc1/C(F)=N/O)[C@@H]1CCc2ncccc2[C@@H](O)CC1 | 0.0 |

## C4H7NO4 (±0.19 kcal/mol)

| isomer | ΔH relative to the lowest isomer listed (kcal/mol) |
| --- | --- |
| O=C(O)[C@H](O)N[C@H]1CO1 | 1.3 |
| O=C(O)[C@H](O)N[C@@H]1CO1 | 0.0 |